Bond strengths (computed, gas phase, 298.15 K, ±0.6 kcal/mol):

CC(=O)S

bond  radicals formed    bond dissociation enthalpy (kcal/mol)
C-C   [CH3] + O=[C]S     82.0
C-S   C[C]=O + [SH]      74.1
C-H   [CH2]C(=O)S + [H]  97.3
S-H   CC(=O)[S] + [H]    88.6

N#CC(N)(CB(O)O)c1ccccc1

bond  radicals formed                   bond dissociation enthalpy (kcal/mol)
C-C   [C]#N + N[C](CB(O)O)c1ccccc1      99.0
C-N   N#C[C](CB(O)O)c1ccccc1 + [NH2]    67.5
C-C   N#C[C](N)c1ccccc1 + [CH2]B(O)O    62.5
C-B   [CH2]C(N)(C#N)c1ccccc1 + O[B]O    106.2
B-O   N#CC(N)(C[B]O)c1ccccc1 + [OH]     149.5
C-C   N#C[C](N)CB(O)O + [c]1ccccc1      84.9
N-H   N#CC([NH])(CB(O)O)c1ccccc1 + [H]  104.0
C-H   N#CC(N)([CH]B(O)O)c1ccccc1 + [H]  96.9
O-H   N#CC(N)(CB([O])O)c1ccccc1 + [H]   115.9
C-H   N#CC(N)(CB(O)O)c1[c]cccc1 + [H]   113.5
C-H   N#CC(N)(CB(O)O)c1c[c]ccc1 + [H]   112.8
C-H   N#CC(N)(CB(O)O)c1cc[c]cc1 + [H]   113.1

C=C(C)C(C=O)Cc1ccc(C#N)cc1

bond  radicals formed                       bond dissociation enthalpy (kcal/mol)
C-C   C=[C]C(C=O)Cc1ccc(C#N)cc1 + [CH3]     100.1
C-C   C=[C]C + N#Cc1ccc(C[CH]C=O)cc1        88.7
C-C   C=C(C)[CH]Cc1ccc(C#N)cc1 + [CH]=O     70.7
C-C   C=C(C)[CH]C=O + [CH2]c1ccc(C#N)cc1    58.6
C-C   [CH2]C(C=O)C(=C)C + N#Cc1cc[c]cc1     104.3
C-C   C=C(C)C(C=O)Cc1cc[c]cc1 + [C]#N       134.4
C-H   [CH]=C(C)C(C=O)Cc1ccc(C#N)cc1 + [H]   112.2
C-H   [CH2]C(=C)C(C=O)Cc1ccc(C#N)cc1 + [H]  88.7
C-H   C=C(C)[C](C=O)Cc1ccc(C#N)cc1 + [H]    80.2
C-H   C=C(C)C([C]=O)Cc1ccc(C#N)cc1 + [H]    90.3
C-H   C=C(C)C([CH]c1ccc(C#N)cc1)C=O + [H]   87.5
C-H   C=C(C)C(C=O)Cc1[c]cc(C#N)cc1 + [H]    113.0
C-H   C=C(C)C(C=O)Cc1c[c]c(C#N)cc1 + [H]    114.4

CC(=O)NC(CCOC(C)=O)CC(F)(F)F

bond  radicals formed                          bond dissociation enthalpy (kcal/mol)
C-C   [CH3] + CC(=O)OCCC(CC(F)(F)F)N[C]=O      88.0
C-N   C[C]=O + CC(=O)OCCC([NH])CC(F)(F)F       97.7
C-N   CC([NH])=O + CC(=O)OCC[CH]CC(F)(F)F      95.5
C-C   CC(=O)N[CH]CC(F)(F)F + [CH2]COC(C)=O     84.0
C-C   [CH2]C(CC(F)(F)F)NC(C)=O + [CH2]OC(C)=O  90.4
C-O   [CH2]CC(CC(F)(F)F)NC(C)=O + CC([O])=O    89.3
C-O   CC(=O)NC(CC[O])CC(F)(F)F + C[C]=O        99.7
C-C   CC(=O)NC(CCO[C]=O)CC(F)(F)F + [CH3]      93.6
C-C   CC(=O)N[CH]CCOC(C)=O + [CH2]C(F)(F)F     85.8
C-C   [CH2]C(CCOC(C)=O)NC(C)=O + F[C](F)F      100.1
C-F   CC(=O)NC(CCOC(C)=O)C[C](F)F + [F]        126.7
C-H   [CH2]C(=O)NC(CCOC(C)=O)CC(F)(F)F + [H]   98.9
N-H   CC(=O)[N]C(CCOC(C)=O)CC(F)(F)F + [H]     107.3
C-H   CC(=O)N[C](CCOC(C)=O)CC(F)(F)F + [H]     93.9
C-H   CC(=O)NC([CH]COC(C)=O)CC(F)(F)F + [H]    99.9
C-H   CC(=O)NC(C[CH]OC(C)=O)CC(F)(F)F + [H]    97.8
C-H   [CH2]C(=O)OCCC(CC(F)(F)F)NC(C)=O + [H]   96.2
C-H   CC(=O)NC([CH]C(F)(F)F)CCOC(C)=O + [H]    100.9